Enthalpies of isomers (computed, gas phase, 298.15 K, ±0.01 eV):

C3H8O2S

isomer: ΔH relative to the lowest isomer listed (eV)
- C[S@](=O)CCO: 0.805
- CO[C@H](O)CS: 0.274
- C[C@H](O)[C@H](O)S: 0.000
- COC[S@](C)=O: 1.413
- C[C@H](CS)OO: 2.610

C8H8O3

- C=C/C=C(/C=O)C(=O)C(C)=O: 0.000
- C=C/C=C(\C=O)C(=O)C(C)=O: 0.062

C14H24O

- C1CCC[C@]23OCCC[C@H]2CC[C@@H]3CC1: 0.137
- C1CCC[C@]23OCCC[C@H]2CC[C@H]3CC1: 0.000
- C1CCC[C@]23OCCC[C@@H]2CC[C@H]3CC1: 0.363
- C1CCC[C@]23OCCC[C@@H]2CC[C@@H]3CC1: 0.225

C8H15ClSi

- C[Si](C)(C)/C=C\C=C\CCl: 0.033
- C[Si](C)(C)/C=C\C=C/CCl: 0.109
- C[Si](C)(C)/C=C/C=C\CCl: 0.019
- C[Si](C)(C)/C=C/C=C/CCl: 0.000